Conformers (calculated, gas phase, atoms numbered as in the SMILES, hydrogens last, from a machine-learned potential, ±0.1 kcal/mol):

**CC/C(=C\C=N/O)[C@](Cl)(Cc1nccs1)OC(=O)OC**

conformer: shape, energy above the lowest (kcal/mol)
1: C1-C2-C3-C4 75°; C3-C4-C5-N6 -179°; C5-N6-O7-H28 180°; C2-C3-C8-Cl9 50°; C3-C8-C10-C11 -65°, 0.00
2: C1-C2-C3-C4 -70°; C3-C4-C5-N6 175°; C5-N6-O7-H28 179°; C2-C3-C8-Cl9 46°; C3-C8-C10-C11 -57°, 1.26
3: C1-C2-C3-C4 -79°; C3-C4-C5-N6 178°; C5-N6-O7-H28 180°; C2-C3-C8-Cl9 -167°; C3-C8-C10-C11 44°, 1.33
4: C1-C2-C3-C4 -82°; C3-C4-C5-N6 -179°; C5-N6-O7-H28 -180°; C2-C3-C8-Cl9 -163°; C3-C8-C10-C11 46°, 3.37
5: C1-C2-C3-C4 -68°; C3-C4-C5-N6 -65°; C5-N6-O7-H28 -8°; C2-C3-C8-Cl9 -170°; C3-C8-C10-C11 63°; hydrogen bond O7-H···N12 1.99 Å, 4.10

**CC/C(=C\C=N\O)[C@](Cl)(Cc1nccs1)OC(=O)OC**

1: C1-C2-C3-C4 -88°; C3-C4-C5-N6 -179°; C5-N6-O7-H28 179°; C2-C3-C8-Cl9 -145°; C3-C8-C10-C11 -61°, 0.00
2: C1-C2-C3-C4 -80°; C3-C4-C5-N6 180°; C5-N6-O7-H28 179°; C2-C3-C8-Cl9 -167°; C3-C8-C10-C11 45°, 0.56
3: C1-C2-C3-C4 -95°; C3-C4-C5-N6 -179°; C5-N6-O7-H28 180°; C2-C3-C8-Cl9 4°; C3-C8-C10-C11 56°, 0.59
4: C1-C2-C3-C4 -74°; C3-C4-C5-N6 178°; C5-N6-O7-H28 180°; C2-C3-C8-Cl9 -167°; C3-C8-C10-C11 -165°, 2.41
5: C1-C2-C3-C4 111°; C3-C4-C5-N6 -180°; C5-N6-O7-H28 -180°; C2-C3-C8-Cl9 -152°; C3-C8-C10-C11 51°, 3.84

**CCO[C@H](Br)[C@H](C)[C@H]1CSc2cnc(NCCl)nc21**

1: C1-C2-O3-C4 -172°; C2-O3-C4-Br5 -74°; O3-C4-C6-C7 54°; C4-C6-C8-C9 -180°; N13-C14-N15-C16 -162°, 0.00
2: C1-C2-O3-C4 -177°; C2-O3-C4-Br5 -74°; O3-C4-C6-C7 52°; C4-C6-C8-C9 167°; N13-C14-N15-C16 -19°, 0.09
3: C1-C2-O3-C4 -175°; C2-O3-C4-Br5 -75°; O3-C4-C6-C7 54°; C4-C6-C8-C9 -178°; N13-C14-N15-C16 -19°, 0.15
4: C1-C2-O3-C4 67°; C2-O3-C4-Br5 -96°; O3-C4-C6-C7 56°; C4-C6-C8-C9 180°; N13-C14-N15-C16 169°, 2.47
5: C1-C2-O3-C4 -84°; C2-O3-C4-Br5 -77°; O3-C4-C6-C7 48°; C4-C6-C8-C9 171°; N13-C14-N15-C16 171°, 5.22

**CCO[C@H](Br)[C@H](C)[C@@H]1CSc2cnc(NCCl)nc21**

1: C1-C2-O3-C4 -78°; C2-O3-C4-Br5 -78°; O3-C4-C6-C7 54°; C4-C6-C8-C9 75°; N13-C14-N15-C16 162°, 0.00
2: C1-C2-O3-C4 -174°; C2-O3-C4-Br5 68°; O3-C4-C6-C7 -51°; C4-C6-C8-C9 -162°; N13-C14-N15-C16 -164°, 1.80
3: C1-C2-O3-C4 72°; C2-O3-C4-Br5 -96°; O3-C4-C6-C7 -50°; C4-C6-C8-C9 -163°; N13-C14-N15-C16 172°, 2.30
4: C1-C2-O3-C4 73°; C2-O3-C4-Br5 -96°; O3-C4-C6-C7 -56°; C4-C6-C8-C9 -171°; N13-C14-N15-C16 159°, 3.39

**CCO[C@H](Br)[C@@H](C)[C@@H]1CSc2cnc(NCCl)nc21**

1: C1-C2-O3-C4 -171°; C2-O3-C4-Br5 -77°; O3-C4-C6-C7 -167°; C4-C6-C8-C9 86°; N13-C14-N15-C16 -164°, 0.00
2: C1-C2-O3-C4 -177°; C2-O3-C4-Br5 -73°; O3-C4-C6-C7 -67°; C4-C6-C8-C9 -69°; N13-C14-N15-C16 -22°, 1.71
3: C1-C2-O3-C4 80°; C2-O3-C4-Br5 -93°; O3-C4-C6-C7 -167°; C4-C6-C8-C9 86°; N13-C14-N15-C16 -164°, 2.54
4: C1-C2-O3-C4 -178°; C2-O3-C4-Br5 -73°; O3-C4-C6-C7 59°; C4-C6-C8-C9 173°; N13-C14-N15-C16 161°, 2.60
5: C1-C2-O3-C4 -174°; C2-O3-C4-Br5 -71°; O3-C4-C6-C7 -171°; C4-C6-C8-C9 -64°; N13-C14-N15-C16 162°, 3.37

**CC(C)C(=O)/C=C/[C@H](N)O**

1: C1-C2-C4-O5 -17°; C2-C4-C6-C7 -180°; C6-C7-C8-N9 117°; C7-C8-N9-H21 80°; C7-C8-O10-H23 163°, 0.00
2: C1-C2-C4-O5 23°; C2-C4-C6-C7 5°; C6-C7-C8-N9 117°; C7-C8-N9-H21 -64°; C7-C8-O10-H23 -65°, 0.26
3: C1-C2-C4-O5 -26°; C2-C4-C6-C7 -2°; C6-C7-C8-N9 -109°; C7-C8-N9-H21 73°; C7-C8-O10-H23 167°, 0.58
4: C1-C2-C4-O5 24°; C2-C4-C6-C7 6°; C6-C7-C8-N9 -17°; C7-C8-N9-H21 173°; C7-C8-O10-H23 -173°, 0.64
5: C1-C2-C4-O5 15°; C2-C4-C6-C7 -171°; C6-C7-C8-N9 -124°; C7-C8-N9-H21 -62°; C7-C8-O10-H23 -55°, 0.69